Effects of one substituent (computed, gas phase, 298.15 K, from a machine-learned potential, ±0.02 eV)

**Deprotonation enthalpy**

substituent: molecule, product, deprotonation enthalpy (eV)
phenyl: CCOC(=O)C(N)c1ccccc1, CCOC(=O)[C-](N)c1ccccc1, 15.396
acetoxy: CCOC(=O)C(N)OC(C)=O, CCOC(=O)[C-](N)OC(C)=O, 16.053
formyl: CCOC(=O)C(N)C=O, CCOC(=O)[C-](N)C=O, 14.699
ethynyl: C#CC(N)C(=O)OCC, C#C[C-](N)C(=O)OCC, 15.330
cyano: CCOC(=O)C(N)C#N, CCOC(=O)[C-](N)C#N, 14.798

**Proton affinity**

substituent: molecule, product, proton affinity (eV)
acetamido: COC(=O)c1cccc(NC(C)=O)c1, COC(=[OH+])c1cccc(NC(C)=O)c1, 9.001
bromo: COC(=O)c1cccc(Br)c1, COC(=[OH+])c1cccc(Br)c1, 8.624
fluoro: COC(=O)c1cccc(F)c1, COC(=[OH+])c1cccc(F)c1, 8.610
mercapto: COC(=O)c1cccc(S)c1, COC(=[OH+])c1cccc(S)c1, 8.737
isopropyl: COC(=O)c1cccc(C(C)C)c1, COC(=[OH+])c1cccc(C(C)C)c1, 8.891